Proton affinities, computed (gas phase, 298.15 K, ±0.5 kcal/mol)

C=CCCNC(=O)CN:

ion formed: atom; proton affinity (kcal/mol)
- C=CCCNC(=[OH+])CN: O; 224.4
- C=CCCNC(=O)C[NH3+]: N; 223.5

O=C(O)c1ccc[nH]1:

- OC(=[OH+])c1ccc[nH]1: O; 202.8

Cc1cnccc1N:

- Cc1c[nH+]ccc1N: N; 237.4
- Cc1cnccc1[NH3+]: N; 202.0

COCN=CCN(C)C:

- COCN=CC[NH+](C)C: N; 236.8
- COC[NH+]=CCN(C)C: N; 231.6

CCCSSCCN:

- CCCSSCC[NH3+]: N; 222.9

CC(N)(O)C(=O)O:

- CC([NH3+])(O)C(=O)O: N; 210.9
- CC(N)(O)C(O)=[OH+]: O; 197.6

O=C(S)C(=O)CF:

- O=C(CF)C(=[OH+])S: O; 183.8
- O=C(S)C(=[OH+])CF: O; 176.6
- O=C([SH2+])C(=O)CF: S; 169.0

C=CCC(=O)OC:

- C=CCC(=[OH+])OC: O; 201.3
- C=CCC(=O)[OH+]C: O; 180.7

CC(CCF)=NO:

- CC(CCF)=[NH+]O: N; 210.5
- CC(CCF)=N[OH2+]: O; 190.7

NCC1(N)CCOC1:

- NCC1([NH3+])CCOC1: N; 229.7
- NC1(C[NH3+])CCOC1: N; 226.0
- NCC1(N)CC[OH+]C1: O; 207.6

CC(C)C1CCC(S)C1:

- CC(C)C1CCC([SH2+])C1: S; 195.6